**Geometry and vibrations (calculated, isolated molecules, Å, at the energy minimum)**

**O=C=C(CCC(=O)O)c1ccc(Cl)cc1, C11H9ClO3**

24
C11H9ClO3
O 3.227 -0.966 1.179
C 1.958 0.686 -1.023
H 0.450 1.653 1.649
C -0.636 0.247 -2.131
H 2.792 -3.046 1.979
C -0.437 0.526 -0.771
C -3.010 0.157 -1.810
C 0.909 0.727 -0.215
Cl -4.600 -0.073 -2.455
H -1.459 0.824 1.104
H 2.155 1.348 1.408
C 1.163 0.926 1.261
C 1.059 -0.375 2.048
C -1.565 0.610 0.050
H 0.131 -0.905 1.837
O 1.999 -2.539 2.194
C -2.845 0.427 -0.462
H 0.213 0.170 -2.798
C 2.214 -1.289 1.742
O 2.866 0.661 -1.743
H -2.047 -0.146 -3.701
H 1.077 -0.186 3.124
H -3.708 0.495 0.184
C -1.907 0.067 -2.651

Frequencies (harmonic, cm-1): 23, 48, 49, 65, 84, 107, 143, 190, 246, 298, 331, 353, 390, 414, 424, 498, 506, 521, 561, 577, 625, 642, 658, 688, 718, 755, 811, 833, 837, 935, 953, 957, 976, 1029, 1044, 1066, 1126, 1133, 1165, 1209, 1215, 1248, 1276, 1299, 1322, 1337, 1366, 1405, 1430, 1450, 1468, 1490, 1536, 1611, 1645, 1812, 2173, 3052, 3063, 3104, 3118, 3170, 3195, 3210, 3213, 3766
Zero-point energy: 111.5 kcal/mol
Entropy at 298.15 K (vibrations below 60 cm^-1 counted as 60): 502.0 J/(mol K)
Rotational constants (GHz): 1.048, 0.247, 0.222

**O=C=C(CCCl)CC(=O)O, C6H7ClO3**

17
C6H7ClO3
H 0.645 -0.462 -1.418
C -0.173 -1.916 -0.127
H 0.354 -3.700 -0.291
O 0.273 -2.941 -0.881
H -0.100 0.371 1.823
H -0.500 2.011 1.315
Cl 1.643 2.460 -0.659
C -1.922 1.119 -0.574
C -0.052 1.074 0.989
H 1.918 0.385 0.390
O -2.900 1.653 -0.913
H 1.927 1.718 1.547
C -0.820 0.517 -0.184
C -0.327 -0.667 -0.961
H -0.993 -0.908 -1.790
C 1.417 1.304 0.683
O -0.390 -2.020 1.051

Frequencies (harmonic, cm-1): 19, 31, 58, 82, 149, 163, 245, 316, 325, 424, 474, 514, 538, 637, 650, 670, 693, 782, 878, 902, 948, 986, 1045, 1154, 1168, 1211, 1248, 1262, 1304, 1332, 1354, 1403, 1448, 1465, 1483, 1499, 1819, 2189, 3035, 3046, 3088, 3100, 3105, 3151, 3774
Zero-point energy: 78.9 kcal/mol
Entropy at 298.15 K (vibrations below 60 cm^-1 counted as 60): 435.6 J/(mol K)
Rotational constants (GHz): 1.269, 0.747, 0.566